# Computed effects of one substituent (gas phase, 298.15 K, ±3 kJ/mol)

## Bond dissociation enthalpy

substituent: molecule; product; bond dissociation enthalpy (kJ/mol)
acetamido: C=CCCC(C=C)NC(C)=O; C=[C]C(CCC=C)NC(C)=O + [H]; 454
trimethylsilyl: C=CCCC(C=C)[Si](C)(C)C; C=[C]C(CCC=C)[Si](C)(C)C + [H]; 446
4-(trifluoromethyl)phenyl: C=CCCC(C=C)c1ccc(C(F)(F)F)cc1; C=[C]C(CCC=C)c1ccc(C(F)(F)F)cc1 + [H]; 450
fluoro: C=CCCC(F)C=C; C=[C]C(F)CCC=C + [H]; 457
benzyl: C=CCCC(C=C)Cc1ccccc1; C=[C]C(CCC=C)Cc1ccccc1 + [H]; 452

tert-butyl: CC(C)(C)c1cccc(Cc2ccccc2)c1; CC(C)(C)c1cc[c]c(Cc2ccccc2)c1 + [H]; 472
methoxy: COc1cccc(Cc2ccccc2)c1; COc1cc[c]c(Cc2ccccc2)c1 + [H]; 475
carbamoyl: NC(=O)c1cccc(Cc2ccccc2)c1; NC(=O)c1cc[c]c(Cc2ccccc2)c1 + [H]; 472
trifluoromethyl: FC(F)(F)c1cccc(Cc2ccccc2)c1; FC(F)(F)c1cc[c]c(Cc2ccccc2)c1 + [H]; 473
bromo: Brc1cccc(Cc2ccccc2)c1; Brc1cc[c]c(Cc2ccccc2)c1 + [H]; 474

## Hydrolysis of the C(=O)-N bond with O

substituent: molecule; product; reaction enthalpy (kJ/mol)
carboxymethyl: O=CN(C[SiH3])CCC(=O)O; O=C(O)CCNC[SiH3] + O=CO; 35
4-aminophenyl: Nc1ccc(CN(C=O)C[SiH3])cc1; Nc1ccc(CNC[SiH3])cc1 + O=CO; 40
tert-butyl: CC(C)(C)CN(C=O)C[SiH3]; CC(C)(C)CNC[SiH3] + O=CO; 41
trifluoromethyl: O=CN(C[SiH3])CC(F)(F)F; FC(F)(F)CNC[SiH3] + O=CO; 27
4-chlorophenyl: O=CN(C[SiH3])Cc1ccc(Cl)cc1; O=CO + [SiH3]CNCc1ccc(Cl)cc1; 35